Calculated bond strengths of N#CC1COC(F)C1 (gas phase, 298.15 K, from a machine-learned potential, ±1.9 kJ/mol)

bond: radicals formed; bond dissociation enthalpy (kJ/mol)
C-C: [C]#N + FC1C[CH]CO1; 489
C-F: N#CC1C[CH]OC1 + [F]; 490
C-H: N#C[C]1COC(F)C1 + [H]; 378
C-H: N#CC1[CH]OC(F)C1 + [H]; 406
C-H: N#CC1CO[C](F)C1 + [H]; 424
C-H: N#CC1[CH]C(F)OC1 + [H]; 425